Calculated positions (Å) and forces (eV/Å, ±0.009), a distorted molecule. Atoms in the order of the SMILES, hydrogens last

NC[C@H](CC(=O)O)c1ccc(C(F)(F)F)cc1

Energy above the relaxed shape: 0.554 eV

atom,x (Å),y (Å),z (Å),Fx (eV/Å),Fy (eV/Å),Fz (eV/Å)
N1,0.136,2.261,-3.130,-0.293,0.053,3.292
C2,-0.111,1.015,-2.351,-0.298,0.126,-1.471
C3,0.107,1.212,-0.878,0.002,1.362,0.375
C4,1.564,1.580,-0.637,-0.213,-0.003,1.528
C5,1.763,2.085,0.773,0.980,-0.094,-0.245
O6,0.920,2.535,1.474,-1.552,0.596,0.848
O7,3.041,2.032,1.195,0.552,-1.138,-2.336
C8,-0.299,0.015,-0.083,-0.409,-1.615,0.524
C9,-1.253,0.085,0.985,1.179,3.901,-2.271
C10,-1.623,-0.972,1.689,-0.195,-2.888,1.522
C11,-1.041,-2.225,1.388,-1.581,-0.085,1.130
C12,-1.477,-3.427,2.225,2.479,-0.113,-1.078
F13,-2.674,-3.365,2.667,-2.379,0.614,0.812
F14,-1.385,-4.577,1.546,0.167,-0.219,-0.555
F15,-0.668,-3.586,3.284,0.276,0.206,0.379
C16,-0.161,-2.358,0.359,0.787,-1.438,-0.494
C17,0.236,-1.263,-0.388,-0.957,1.543,0.832
H18,-0.623,2.891,-2.903,0.120,0.193,-0.144
H19,0.109,2.116,-4.083,-0.076,-0.598,-2.295
H20,0.578,0.270,-2.741,0.122,-0.170,0.038
H21,-1.120,0.615,-2.514,0.062,0.048,0.032
H22,-0.484,2.102,-0.547,0.230,-0.732,-0.180
H23,2.223,0.747,-0.748,0.444,-0.629,-0.384
H24,1.873,2.370,-1.281,0.225,0.538,-0.721
H25,3.125,2.387,2.052,-0.241,0.748,1.634
H26,-1.647,1.106,1.200,0.265,-1.009,-0.072
H27,-2.308,-0.916,2.528,-0.024,0.145,-0.199
H28,0.234,-3.360,0.119,-0.215,0.672,0.151
H29,0.935,-1.399,-1.171,0.546,-0.016,-0.653

Bond to hydrogen, length, relaxed length, force on H away from its neighbour:
N1–H18 1.012 1.013 -0.002
N1–H19 0.964 1.010 2.360
C2–H20 1.087 1.090 0.180
C2–H21 1.098 1.095 -0.079
C3–H22 1.118 1.093 -0.757
C4–H23 1.068 1.090 0.805
C4–H24 1.065 1.092 0.900
O7–H25 0.931 0.966 1.767
C9–H26 1.115 1.082 -1.031
C10–H27 1.085 1.080 -0.131
C16–H28 1.103 1.080 -0.720
C17–H29 1.058 1.082 0.846